**Bonds broken and formed (calculated, isolated molecules, 298.15 K, bond dissociation enthalpies in kJ/mol, machine-learned potential, ±3 kJ/mol)**

COC(=O)c1cccc2c(NN)cccc12 + chlorine (ClCl) -> COC(=O)c1ccc(Cl)c2c(NN)cccc12 + hydrogen chloride (Cl): ΔH -97 kJ/mol
  broken: C-H in COC(=O)c1cccc2c(NN)cccc12 463, Cl-Cl in chlorine (ClCl) 242
  formed: C-Cl in COC(=O)c1ccc(Cl)c2c(NN)cccc12 371, H-Cl in hydrogen chloride (Cl) 431

COC(=O)c1cccc2c1CCCC2 + hydrogen sulfide (S) -> methanethiol (CS) + O=C(O)c1cccc2c1CCCC2: ΔH -23 kJ/mol
  broken: C-O in COC(=O)c1cccc2c1CCCC2 359, S-H in hydrogen sulfide (S) 380
  formed: C-S in methanethiol (CS) 311, O-H in O=C(O)c1cccc2c1CCCC2 451